Effects of one substituent (calculated, isolated molecules, 298.15 K, machine-learned potential, ±0.5 kcal/mol)

**Bond dissociation enthalpy**

| substituent | molecule | product | bond dissociation enthalpy (kcal/mol) |
| --- | --- | --- | --- |
| H | CC(C)O[N+](=O)[O-] | [CH2]C(C)O[N+](=O)[O-] + [H] | 102.8 |
| benzyl | CC(CCc1ccccc1)O[N+](=O)[O-] | [CH2]C(CCc1ccccc1)O[N+](=O)[O-] + [H] | 102.8 |
| dimethylamino | CC(CN(C)C)O[N+](=O)[O-] | [CH2]C(CN(C)C)O[N+](=O)[O-] + [H] | 103.0 |
| methoxycarbonyl | COC(=O)CC(C)O[N+](=O)[O-] | [CH2]C(CC(=O)OC)O[N+](=O)[O-] + [H] | 103.0 |
| carboxy | CC(CC(=O)O)O[N+](=O)[O-] | [CH2]C(CC(=O)O)O[N+](=O)[O-] + [H] | 103.2 |
| acetoxy | CC(=O)OCC(C)O[N+](=O)[O-] | [CH2]C(COC(C)=O)O[N+](=O)[O-] + [H] | 103.3 |
| formyl | CC(CC=O)O[N+](=O)[O-] | [CH2]C(CC=O)O[N+](=O)[O-] + [H] | 103.4 |
| methylsulfonyl | CC(CS(C)(=O)=O)O[N+](=O)[O-] | [CH2]C(CS(C)(=O)=O)O[N+](=O)[O-] + [H] | 104.0 |

| substituent | molecule | product | bond dissociation enthalpy (kcal/mol) |
| --- | --- | --- | --- |
| methylthio | CCCCc1cccc(SC)c1 | [CH2]CCC + CSc1c[c]ccc1 | 101.9 |
| dimethylamino | CCCCc1cccc(N(C)C)c1 | [CH2]CCC + CN(C)c1c[c]ccc1 | 102.3 |
| methyl | CCCCc1cccc(C)c1 | [CH2]CCC + Cc1c[c]ccc1 | 102.5 |
| tert-butyl | CCCCc1cccc(C(C)(C)C)c1 | [CH2]CCC + CC(C)(C)c1c[c]ccc1 | 102.5 |
| amino | CCCCc1cccc(N)c1 | [CH2]CCC + Nc1c[c]ccc1 | 102.5 |
| methoxy | CCCCc1cccc(OC)c1 | [CH2]CCC + COc1c[c]ccc1 | 102.5 |
| ethyl | CCCCc1cccc(CC)c1 | [CH2]CCC + CCc1c[c]ccc1 | 102.6 |
| isopropyl | CCCCc1cccc(C(C)C)c1 | [CH2]CCC + CC(C)c1c[c]ccc1 | 102.6 |
| aminomethyl | CCCCc1cccc(CN)c1 | [CH2]CCC + NCc1c[c]ccc1 | 102.6 |
| hydroxymethyl | CCCCc1cccc(CO)c1 | [CH2]CCC + OCc1c[c]ccc1 | 102.7 |
| hydroxy | CCCCc1cccc(O)c1 | [CH2]CCC + Oc1c[c]ccc1 | 102.8 |
| acetamido | CCCCc1cccc(NC(C)=O)c1 | [CH2]CCC + CC(=O)Nc1c[c]ccc1 | 103.0 |
| fluoro | CCCCc1cccc(F)c1 | [CH2]CCC + Fc1c[c]ccc1 | 103.1 |
| bromo | CCCCc1cccc(Br)c1 | [CH2]CCC + Brc1c[c]ccc1 | 103.2 |
| chloro | CCCCc1cccc(Cl)c1 | [CH2]CCC + Clc1c[c]ccc1 | 103.2 |
| benzyl | CCCCc1cccc(Cc2ccccc2)c1 | [CH2]CCC + [c]1cccc(Cc2ccccc2)c1 | 103.2 |
| carbamoyl | CCCCc1cccc(C(N)=O)c1 | [CH2]CCC + NC(=O)c1c[c]ccc1 | 103.2 |
| formyl | CCCCc1cccc(C=O)c1 | [CH2]CCC + O=Cc1c[c]ccc1 | 103.3 |
| cyano | CCCCc1cccc(C#N)c1 | [CH2]CCC + N#Cc1c[c]ccc1 | 103.9 |
| nitro | CCCCc1cccc([N+](=O)[O-])c1 | [CH2]CCC + O=[N+]([O-])c1c[c]ccc1 | 104.1 |

**Proton affinity**

| substituent | molecule | product | proton affinity (kcal/mol) |
| --- | --- | --- | --- |
| cyano | C#CCOC(=O)NCC#N | C#CCOC(=[OH+])NCC#N | 196.5 |
| fluoro | C#CCOC(=O)NCF | C#CCOC(=[OH+])NCF | 199.6 |
| trifluoromethyl | C#CCOC(=O)NCC(F)(F)F | C#CCOC(=[OH+])NCC(F)(F)F | 200.5 |
| bromo | C#CCOC(=O)NCBr | C#CCOC(=[OH+])NCBr | 200.7 |
| methoxy | C#CCOC(=O)NCOC | C#CCOC(=[OH+])NCOC | 204.9 |
| hydroxy | C#CCOC(=O)NCO | C#CCOC(=[OH+])NCO | 205.5 |
| ethynyl | C#CCNC(=O)OCC#C | C#CCNC(=[OH+])OCC#C | 207.1 |
| H | C#CCOC(=O)NC | C#CCOC(=[OH+])NC | 207.7 |
| isopropyl | C#CCOC(=O)NCC(C)C | C#CCOC(=[OH+])NCC(C)C | 208.1 |
| methyl | C#CCOC(=O)NCC | C#CCOC(=[OH+])NCC | 209.1 |
| carboxy | C#CCOC(=O)NCC(=O)O | C#CCOC(=[OH+])NCC(=O)O | 209.4 |
| ethyl | C#CCOC(=O)NCCC | C#CCOC(=[OH+])NCCC | 209.7 |
| tert-butyl | C#CCOC(=O)NCC(C)(C)C | C#CCOC(=[OH+])NCC(C)(C)C | 210.5 |
| cyclopropyl | C#CCOC(=O)NCC1CC1 | C#CCOC(=[OH+])NCC1CC1 | 210.5 |
| acetyl | C#CCOC(=O)NCC(C)=O | C#CCOC(=[OH+])NCC(C)=O | 211.9 |
| phenyl | C#CCOC(=O)NCc1ccccc1 | C#CCOC(=[OH+])NCc1ccccc1 | 212.2 |
| acetoxy | C#CCOC(=O)NCOC(C)=O | C#CCOC(=[OH+])NCOC(C)=O | 213.4 |
| amino | C#CCOC(=O)NCN | C#CCOC(=[OH+])NCN | 216.4 |
| hydroxymethyl | C#CCOC(=O)NCCO | C#CCOC(=[OH+])NCCO | 216.6 |
| carbamoyl | C#CCOC(=O)NCC(N)=O | C#CCOC(=[OH+])NCC(N)=O | 217.9 |